# Isomers of C4H7NOS, calculated (gas phase, 298.15 K, ±0.17 kcal/mol)

| isomer | relative enthalpy (kcal/mol) |
| --- | --- |
| CC(=O)[C@@H]1C[N@]1S | 0.0 |
| CC(=O)[C@@H]1C[N@@]1S | 0.2 |